## Tautomers (calculated, isolated molecules, 298.15 K, from a machine-learned potential, ±0.4 kcal/mol)

tautomer A: tautomer B | ΔH (A to B) (kcal/mol) | ΔG (A to B) (kcal/mol)
OCCOC(O)=CBr: O=C(CBr)OCCO | -25.4 | -25.9
CC(O)=NN1C=CCC1: CC(=O)NN1C=CCC1 | -5.3 | -6.0
C=C(O)NN1C=CCC1: CC(=O)NN1C=CCC1 | -21.6 | -22.6
C=C(O)CC(O)C#N: CC(=O)CC(O)C#N | -12.0 | -12.6
CC(O)=CC(O)C#N: CC(=O)CC(O)C#N | -10.8 | -11.1
CSC=C(O)Br: CSCC(=O)Br | -18.8 | -18.5
O=CC1=NNCC1: O=CC1CCN=N1 | 7.2 | 6.6
OC=C1CCN=N1: O=CC1CCN=N1 | -1.9 | -2.2